**Reaction thermochemistry, calculated (isolated molecules, 298.15 K, machine-learned potential, ±0.02 eV)**

reaction: heat of reaction (eV) | ΔG (eV)
O=[N+]([O-])OCCF + C -> CCO[N+](=O)[O-] + CF: 0.123 | 0.065
O=[N+]([O-])OCCF + O -> OCCF + O[N+](=O)[O-]: 0.141 | 0.085
O=[N+]([O-])OCCF + ClCl -> O=[N+]([O-])OCC(F)Cl + Cl: -1.289 | -1.265
O=[N+]([O-])OCCF + ClCl -> O=[N+]([O-])OC(Cl)CF + Cl: -1.236 | -1.218
Clc1cccnn1 + O[N+](=O)[O-] -> O=[N+]([O-])c1cnnc(Cl)c1 + O: -1.051 | -0.996
Clc1cccnn1 + ClCl -> Clc1ccc(Cl)nn1 + Cl: -1.229 | -1.191
Clc1cccnn1 + ClCl -> Clc1cnnc(Cl)c1 + Cl: -1.199 | -1.180
Clc1cccnn1 + O[N+](=O)[O-] -> O=[N+]([O-])c1ccnnc1Cl + O: -0.846 | -0.795